Enthalpies of isomers of C6H7NO4, calculated (isolated molecules, 298.15 K, machine-learned potential, ±0.2 kcal/mol)

isomer: relative enthalpy (kcal/mol)
O=C(O)/C=C(\C1CC1)[N+](=O)[O-]: 0.0
O=C(O)/C=C(/C1CC1)[N+](=O)[O-]: 1.0